Reaction thermochemistry (computed, gas phase, 298.15 K, from a machine-learned potential, ±0.7 kcal/mol):

{"reaction": "NC(C(=O)NCO)C1CC1 + [H][H] (hydrogen) ⇌ CC(C)C(N)C(=O)NCO", "type": "opening of the three-membered ring with hydrogen", "delta_h_kcal_per_mol": -37.4, "delta_g_kcal_per_mol": -29.2}
{"reaction": "NC(C(=O)NCO)C1CC1 + ClCl (chlorine) ⇌ NC(C(=O)NCO)C1(Cl)CC1 + Cl (hydrogen chloride)", "type": "chlorination of a saturated carbon", "delta_h_kcal_per_mol": -29.3, "delta_g_kcal_per_mol": -28.3}
{"reaction": "NC(C(=O)NCO)C1CC1 + O (water) ⇌ NC(C(=O)O)C1CC1 + NCO", "type": "hydrolysis of the C(=O)-N bond", "delta_h_kcal_per_mol": 8.4, "delta_g_kcal_per_mol": 7.0}
{"reaction": "NC(C(=O)NCO)C1CC1 + [H][H] (hydrogen) ⇌ CCCC(N)C(=O)NCO", "type": "opening of the three-membered ring with hydrogen", "delta_h_kcal_per_mol": -35.2, "delta_g_kcal_per_mol": -27.3}
{"reaction": "C[Si](C)(C)c1ccccc1NN + ClCl (chlorine) ⇌ C[Si](C)(C)c1cccc(Cl)c1NN + Cl (hydrogen chloride)", "type": "chlorination of the aromatic ring", "delta_h_kcal_per_mol": -27.4, "delta_g_kcal_per_mol": -26.6}
{"reaction": "C[Si](C)(C)c1ccccc1NN + ClCl (chlorine) ⇌ C[Si](C)(CCl)c1ccccc1NN + Cl (hydrogen chloride)", "type": "chlorination of a saturated carbon", "delta_h_kcal_per_mol": -25.8, "delta_g_kcal_per_mol": -24.9}
{"reaction": "C[Si](C)(C)c1ccccc1NN + O[N+](=O)[O-] (nitric acid) ⇌ C[Si](C)(C)c1c(NN)cccc1[N+](=O)[O-] + O (water)", "type": "nitration of the aromatic ring with nitric acid", "delta_h_kcal_per_mol": -26.6, "delta_g_kcal_per_mol": -25.0}
{"reaction": "CSc1cncc(C)c1 + O[N+](=O)[O-] (nitric acid) ⇌ CSc1cc(C)cnc1[N+](=O)[O-] + O (water)", "type": "nitration of the aromatic ring with nitric acid", "delta_h_kcal_per_mol": -25.9, "delta_g_kcal_per_mol": -24.9}
{"reaction": "CSc1cncc(C)c1 + O[N+](=O)[O-] (nitric acid) ⇌ CSc1cnc([N+](=O)[O-])c(C)c1 + O (water)", "type": "nitration of the aromatic ring with nitric acid", "delta_h_kcal_per_mol": -28.2, "delta_g_kcal_per_mol": -26.2}
{"reaction": "CSc1cncc(C)c1 + OO (hydrogen peroxide) ⇌ Cc1cncc(S(C)=O)c1 + O (water)", "type": "oxidation of the sulfur atom with hydrogen peroxide", "delta_h_kcal_per_mol": -50.3, "delta_g_kcal_per_mol": -48.9}
{"reaction": "CSc1cncc(C)c1 + ClCl (chlorine) ⇌ CSc1cncc(CCl)c1 + Cl (hydrogen chloride)", "type": "chlorination of a saturated carbon", "delta_h_kcal_per_mol": -26.4, "delta_g_kcal_per_mol": -25.4}
{"reaction": "CC(=O)N1CCC(Cc2ccccc2)CC1 + ClCl (chlorine) ⇌ CC(=O)N1CCC(Cl)(Cc2ccccc2)CC1 + Cl (hydrogen chloride)", "type": "chlorination of a saturated carbon", "delta_h_kcal_per_mol": -32.8, "delta_g_kcal_per_mol": -31.4}
{"reaction": "CC(=O)N1CCC(Cc2ccccc2)CC1 + ClCl (chlorine) ⇌ CC(=O)N1CCC(Cc2ccccc2)C(Cl)C1 + Cl (hydrogen chloride)", "type": "chlorination of a saturated carbon", "delta_h_kcal_per_mol": -31.2, "delta_g_kcal_per_mol": -30.2}
{"reaction": "CC(=O)N1CCC(Cc2ccccc2)CC1 + O[N+](=O)[O-] (nitric acid) ⇌ CC(=O)N1CCC(Cc2ccccc2[N+](=O)[O-])CC1 + O (water)", "type": "nitration of the aromatic ring with nitric acid", "delta_h_kcal_per_mol": -28.5, "delta_g_kcal_per_mol": -26.5}
{"reaction": "CC(=O)N1CCC(Cc2ccccc2)CC1 + C (methane) ⇌ CC (ethane) + O=CN1CCC(Cc2ccccc2)CC1", "type": "exchange of groups with methane", "delta_h_kcal_per_mol": 8.2, "delta_g_kcal_per_mol": 7.5}